Calculated geometry of O/N=C\[C@H]1CCNC[C@@H]1C(F)(F)F, C7H11F3N2O (isolated molecules, Å, at the energy minimum):

Rotational constants (GHz): 0.894, 0.745, 0.469

24
O/N=C\[C@H]1CCNC[C@@H]1C(F)(F)F C7H11F3N2O
O -2.4105 0.8533 -2.0103
N -1.3012 0.4542 -2.7779
C -0.3234 0.1125 -2.0338
C -0.3207 0.0754 -0.5350
C -0.9194 -1.2653 -0.0796
C -0.8744 -1.4037 1.4301
N 0.5095 -1.2819 1.8690
C 1.0323 0.0442 1.5846
C 1.0778 0.2519 0.0704
C 1.6641 1.6118 -0.2374
F 1.8579 1.7953 -1.5496
F 0.8774 2.6100 0.1857
F 2.8561 1.7758 0.3545
H -3.0362 1.1172 -2.6879
H 0.5482 -0.2167 -2.5859
H -0.9640 0.8771 -0.1675
H -1.9446 -1.3270 -0.4429
H -0.3510 -2.0846 -0.5248
H -1.2528 -2.3803 1.7288
H -1.5207 -0.6367 1.8834
H 0.5794 -1.4645 2.8603
H 2.0359 0.1240 1.9963
H 0.4172 0.8414 2.0277
H 1.7629 -0.4834 -0.3583